Calculated bond dissociation enthalpy by substituent (gas phase, 298.15 K, from a machine-learned potential, ±0.5 kcal/mol)

substituent: molecule; product; bond dissociation enthalpy (kcal/mol)
isopropenyl: C=C(C)CC(=O)CCCO; C=C(C)CC(=O)[CH]CCO + [H]; 91.1
acetoxy: CC(=O)OCC(=O)CCCO; CC(=O)OCC(=O)[CH]CCO + [H]; 91.5
4-(trifluoromethyl)phenyl: O=C(CCCO)Cc1ccc(C(F)(F)F)cc1; O=C([CH]CCO)Cc1ccc(C(F)(F)F)cc1 + [H]; 91.6
H: CC(=O)CCCO; CC(=O)[CH]CCO + [H]; 91.8
carboxy: O=C(O)CC(=O)CCCO; O=C(O)CC(=O)[CH]CCO + [H]; 92.1
dimethylamino: CN(C)CC(=O)CCCO; CN(C)CC(=O)[CH]CCO + [H]; 92.2
hydroxymethyl: O=C(CCO)CCCO; O=C([CH]CCO)CCO + [H]; 92.3
methylthio: CSCC(=O)CCCO; CSCC(=O)[CH]CCO + [H]; 93.1

2-thienyl: BrCC(Br)c1cccs1; BrC[C](Br)c1cccs1 + [H]; 83.8
4-aminophenyl: Nc1ccc(C(Br)CBr)cc1; Nc1ccc([C](Br)CBr)cc1 + [H]; 85.8
carbamoyl: NC(=O)C(Br)CBr; NC(=O)[C](Br)CBr + [H]; 90.0
silyl: [SiH3]C(Br)CBr; [SiH3][C](Br)CBr + [H]; 92.3
cyclopropyl: BrCC(Br)C1CC1; BrC[C](Br)C1CC1 + [H]; 92.8
cyclobutyl: BrCC(Br)C1CCC1; BrC[C](Br)C1CCC1 + [H]; 94.0
trifluoromethoxy: FC(F)(F)OC(Br)CBr; FC(F)(F)O[C](Br)CBr + [H]; 97.3
H: BrCCBr; Br[CH]CBr + [H]; 97.4

carbamoyl: CP(C)(=O)CCCCC(N)=O; CP(C)(=O)CC[CH]CC(N)=O + [H]; 96.9
amino: CP(C)(=O)CCCCN; CP(C)(=O)CC[CH]CN + [H]; 97.4
formyl: CP(C)(=O)CCCCC=O; CP(C)(=O)CC[CH]CC=O + [H]; 98.2
chloro: CP(C)(=O)CCCCCl; CP(C)(=O)CC[CH]CCl + [H]; 98.4
acetyl: CC(=O)CCCCP(C)(C)=O; CC(=O)C[CH]CCP(C)(C)=O + [H]; 98.4
H: CCCCP(C)(C)=O; C[CH]CCP(C)(C)=O + [H]; 98.8
cyclopropyl: CP(C)(=O)CCCCC1CC1; CP(C)(=O)CC[CH]CC1CC1 + [H]; 99.1
ethynyl: C#CCCCCP(C)(C)=O; C#CC[CH]CCP(C)(C)=O + [H]; 99.8